**Computed geometry (gas phase, Å, at the energy minimum)**

51
C19H27NO3S
H -0.6909 -2.6402 0.8164
C 1.6144 -3.1293 -0.7644
H -2.9969 3.1270 0.3216
C -2.7728 3.0643 -0.7420
H -1.6063 0.8630 0.4962
H 1.6114 2.5487 -0.3921
H -0.7437 3.7472 -0.2196
H 2.2726 0.1541 -0.1363
C 0.3003 -1.3188 -2.2348
H 0.1276 -0.4099 1.9949
C -1.2585 3.2549 -1.0398
H -0.7611 0.8547 3.7673
H 1.8396 -5.2435 -0.5540
H -2.0180 -0.7371 -1.4448
C -0.6227 1.0215 0.0378
C 0.9103 -2.1581 -1.6155
S 0.4332 1.3993 -2.5059
C 0.2428 1.1774 3.4675
C 0.0712 -3.4185 0.9070
H 2.0287 2.8406 1.2986
H -2.5945 -0.4741 -3.0931
H -0.2419 0.0322 -0.2137
C -2.0757 1.3384 -2.0096
C 1.1015 -4.5538 -0.9597
H 0.1036 -3.7603 1.9388
O -3.1434 1.7373 -1.1834
H -1.3357 2.3732 2.0143
H 2.7256 0.8348 2.8003
H 2.4532 -0.7780 2.1266
C 0.3069 1.6010 1.1079
H -0.4144 -0.3332 -3.9423
H -1.0448 -4.3313 -0.7202
C 0.6828 0.5117 2.1714
H 0.9207 -4.7980 -2.0031
N -0.3664 2.6685 1.8743
O 1.3580 -2.8688 0.6110
H -2.1135 1.8985 -2.9532
H 0.9325 1.0351 4.2968
C 2.1951 0.2744 2.0269
C -0.4296 -0.2239 -2.8600
C -1.8975 -0.1239 -2.3353
H 2.6892 -3.0371 -0.9083
C -0.1735 -4.5519 -0.1073
C -0.8259 1.8101 -1.2675
C 2.5500 0.8531 0.6563
H -3.3774 3.8014 -1.2704
H -1.1194 3.8295 -1.9546
C 1.6652 2.0911 0.5928
O 0.2146 2.5784 3.1759
H 3.6102 1.0780 0.5499
H -0.3365 -5.5096 0.3802
SMILES: C(#C[C@@H]1CCCO1)[C@H]1C[C@H]2OCC[C@]2(C[C@]23CCC[C@H]2CON3)S1

51
C19H27NO3S
C -1.0372 1.8047 1.6284
H -0.7934 3.9327 3.5875
C 0.9989 -2.0150 0.6106
N 0.6156 -2.5085 -2.5922
C 0.0184 -1.5112 -0.4616
H -1.3155 4.6429 -0.1932
H 2.1760 -3.1939 -0.8428
H -1.0301 -1.9302 3.3600
C 0.5938 -1.2423 -1.8604
H 1.1133 -5.2671 0.7009
O -0.3108 -3.8381 1.2077
C -0.1660 4.7283 1.6524
C 0.2491 -2.6777 1.7678
H 0.7941 4.3098 1.9464
C -1.4807 -1.3880 -2.9324
O -0.7903 -2.6749 -2.9752
S 1.7974 -0.6553 1.5047
H -0.6166 1.7549 -2.7853
H -0.4598 -0.6062 -0.0903
C -0.3377 0.9656 -2.0898
C 1.7913 -3.2414 0.1708
H 1.0833 -2.3302 -3.4815
C -0.7459 3.9726 0.4483
H -1.5118 -1.4412 1.7342
C 1.8065 -0.3210 -1.8620
C 0.7047 -4.3392 0.3014
H 2.2924 -0.3689 -2.8395
H 1.0055 -2.9544 2.5147
H 0.5705 -0.2323 3.5245
C -0.4484 0.8359 2.0474
C 0.2358 -0.3686 2.4980
H 0.2243 -4.5315 -0.6556
H 2.5523 -0.5465 -1.1038
H -1.6388 5.4290 3.1484
H 0.0110 3.4683 -0.1477
C 1.1562 1.0766 -1.6404
C -0.6594 -1.6409 2.3794
C -0.3567 -0.4117 -2.7280
H 1.6867 1.8428 -2.2034
C -1.2142 4.5072 2.7599
H -2.0157 -1.2731 -3.8729
H 1.2154 1.3411 -0.5855
C -1.7218 3.0042 1.1181
H 2.6105 -3.4158 0.8678
H -2.1917 -1.4010 -2.1043
H -2.5413 2.7077 0.4656
H -0.0214 5.7829 1.4316
H -0.7619 -2.2666 -0.5714
H -1.0080 1.0299 -1.2323
O -2.2874 3.7742 2.1662
H 0.1593 -0.3188 -3.6913
SMILES: C(#C[C@@H]1CCCO1)[C@H]1C[C@H]2OCC[C@]2(C[C@]23CCC[C@@H]2CON3)S1

31
C12H14N4O
H 0.4659 2.1068 -2.0852
C 0.0179 1.4388 -1.3506
N -3.0862 -4.5708 -1.0606
H 0.8880 1.8066 2.5739
O -0.3472 3.4896 -0.0119
C -0.0071 2.1259 -0.0033
N -2.4628 -5.7142 -0.7686
N 1.0481 3.7916 1.9493
C -1.0128 -3.3540 -0.8743
H 1.2045 -0.0699 0.9434
H -0.6886 1.5850 0.6743
C 0.2541 -1.0483 -1.0209
H 2.0822 2.4907 -0.1404
H 1.7242 4.3949 1.4996
C 0.9633 0.2256 -1.0718
C -0.3719 -4.5428 -0.5723
C -1.1532 -5.6934 -0.5345
H 2.5398 2.3634 2.2995
H -0.7168 -6.6554 -0.3056
C -0.2394 3.9678 1.3363
H -0.4806 5.0249 1.2966
H -0.9587 1.1250 -1.7081
H -2.9645 -2.5552 -1.3535
C -2.3935 -3.4408 -1.1112
C -0.3277 -2.1055 -0.9467
H 0.6893 -4.5767 -0.3750
H 1.7181 0.1639 -1.8559
C 1.4120 1.8972 0.4923
C 1.5233 2.4048 1.9135
H -0.9803 3.4389 1.9445
N 1.6605 0.4856 0.2274
SMILES: C(#C[C@H]1C[C@@H]2OCNC[C@H]2N1)c1ccnnc1

31
C12H14N4O
H -1.9579 -1.6859 0.1640
H -2.7099 -1.7727 -2.2921
C 0.6889 0.9762 0.3138
N 1.2178 5.5958 3.0685
N -0.7050 -0.4726 -1.0787
H -0.6945 6.0851 2.5672
C -0.1746 4.1697 1.7219
C 0.0677 5.3266 2.4564
H -1.1276 3.9990 1.2437
H -2.5246 -3.3239 -1.4788
H 1.3905 -0.3184 -1.1549
C 0.7546 -1.5150 0.5209
C 0.7479 2.0242 0.9147
C -1.9812 -2.4506 -1.8498
H 0.7019 -3.9926 -3.0532
H -0.4673 -4.5735 -1.8383
H -1.3301 0.2833 -0.8409
N -1.0549 -2.8994 -2.8797
C -0.0447 -2.5646 -0.2198
H 2.8967 2.9275 2.2707
H -0.6437 -2.0886 -3.3273
C 0.8566 3.2513 1.6313
C -0.0125 -3.6872 -2.2950
C -1.2695 -1.7731 -0.6855
H 1.7927 -1.8047 0.6628
N 2.2166 4.7143 2.9837
C 2.0453 3.5932 2.2966
O 0.7517 -2.9946 -1.3105
H -0.3298 -3.4215 0.3999
C 0.6014 -0.2926 -0.4018
H 0.2977 -1.3148 1.4902
SMILES: C(#C[C@H]1C[C@@H]2OCNC[C@@H]2N1)c1ccnnc1